Calculated enthalpies of isomers (isolated molecules, 298.15 K, ±0.3 kcal/mol)

C15H14O2S

isomer: relative enthalpy (kcal/mol)
- O=C1[C@H](Oc2ccccc2)CC[C@H]1c1cccs1: 0.5
- O=C1[C@H](Oc2ccccc2)CC[C@@H]1c1cccs1: 0.0

C18H27N3

- c1cc(CN[C@H]2CCCN2)c2c(c1)[C@H](NC1CC1)CCC2: 0.0
- c1cc(CN[C@H]2CCCN2)c2c(c1)[C@@H](NC1CC1)CCC2: 0.0